Vibrations (computed, isolated molecules, harmonic)

CC(=O)CC[C@H](N)C(N)=O, C6H12N2O2:

Harmonic vibrations (cm^-1): 38, 53, 65, 121, 170, 200, 231, 265, 303, 322, 339, 394, 445, 479, 521, 570, 620, 678, 753, 756, 796, 842, 922, 950, 976, 1021, 1065, 1080, 1110, 1124, 1186, 1217, 1226, 1284, 1347, 1364, 1384, 1392, 1408, 1423, 1466, 1477, 1485, 1487, 1594, 1663, 1752, 1773, 3035, 3041, 3045, 3064, 3092, 3110, 3114, 3164, 3502, 3584, 3585, 3734
Zero-point energy: 5.096 eV
Entropy at 298.15 K (vibrations below 60 cm^-1 counted as 60): 440.2 J/(mol K)
Rotational constants (GHz): 2.112, 0.906, 0.744

CS[C@H]1CC[C@H](CF)C1=O, C7H11FOS:

Harmonic vibrations (cm^-1): 56, 86, 93, 132, 158, 168, 210, 250, 297, 320, 464, 500, 611, 627, 713, 742, 752, 807, 850, 901, 940, 977, 986, 992, 1022, 1044, 1105, 1117, 1155, 1191, 1208, 1234, 1245, 1283, 1321, 1326, 1353, 1356, 1363, 1417, 1472, 1491, 1492, 1505, 1513, 1786, 3049, 3063, 3066, 3070, 3078, 3104, 3114, 3127, 3128, 3142, 3152
Zero-point energy: 4.694 eV
Entropy at 298.15 K (vibrations below 60 cm^-1 counted as 60): 427.4 J/(mol K)
Rotational constants (GHz): 2.174, 0.792, 0.673